Computed bonds broken and formed (gas phase, 298.15 K, bond dissociation enthalpies in kJ/mol, ±2 kJ/mol):

CC1CCCC(Br)O1 + C -> CCC1CCCC(Br)O1 + [H][H]; broken C-H in CC1CCCC(Br)O1 431.3, C-H in C 438.0; formed C-C in CCC1CCCC(Br)O1 381.0, H-H in [H][H] 435.4; ΔH 869.3 - 816.4 = 52.9 kJ/mol

CC1CCCC(C=O)O1 + S -> O=CS + CC1CCCCO1; broken C-C in CC1CCCC(C=O)O1 335.0, S-H in S 380.5; formed C-S in O=CS 309.2, C-H in CC1CCCCO1 401.7; ΔH 715.5 - 710.9 = 4.6 kJ/mol

CC1CCCC(CN)O1 + CCl -> CCN + CC1CCCC(Cl)O1; broken C-C in CC1CCCC(CN)O1 342.5, C-Cl in CCl 349.7; formed C-C in CCN 345.1, C-Cl in CC1CCCC(Cl)O1 357.1; ΔH 692.2 - 702.2 = -10.0 kJ/mol

CC1CCCC(Cl)O1 + N -> CN + ClC1CCCCO1; broken C-C in CC1CCCC(Cl)O1 378.7, N-H in N 448.6; formed C-N in CN 352.4, C-H in ClC1CCCCO1 409.1; ΔH 827.3 - 761.5 = 65.8 kJ/mol